Computed deprotonation enthalpies (gas phase, 298.15 K, from a machine-learned potential, ±0.02 eV)

**COCC(N)(O)[SiH3]**

| ion formed | atom | deprotonation enthalpy (eV) |
| --- | --- | --- |
| COCC(N)([O-])[SiH3] | O | 15.632 |
| COCC([NH-])(O)[SiH3] | N | 16.256 |

**CS(=O)(=O)COc1cccc(C#N)c1**

| ion formed | atom | deprotonation enthalpy (eV) |
| --- | --- | --- |
| CS(=O)(=O)[CH-]Oc1cccc(C#N)c1 | C | 15.224 |
| [CH2-]S(=O)(=O)COc1cccc(C#N)c1 | C | 15.302 |

**CN(CC(=O)O)C(=O)CS**

| ion formed | atom | deprotonation enthalpy (eV) |
| --- | --- | --- |
| CN(CC(=O)[O-])C(=O)CS | O | 14.298 |
| CN(CC(=O)O)C(=O)C[S-] | S | 14.458 |
| CN(CC(=O)O)C(=O)[CH-]S | C | 14.889 |
| CN([CH-]C(=O)O)C(=O)CS | C | 15.074 |